Geometry (computed, gas phase, Å, at the energy minimum)

Nc1ccc([C@H]2N[C@@H]2c2ccncc2)cc1, C13H13N3:

Rotational constants (GHz): 1.781, 0.206, 0.204

29
Nc1ccc([C@H]2N[C@@H]2c2ccncc2)cc1
H -3.873 -2.851 -2.482
H -1.388 0.837 -2.157
H 0.553 1.302 4.111
N 2.650 2.874 3.679
C 0.200 1.128 0.736
H -1.636 0.184 0.045
C -2.176 -1.663 -1.929
H 1.440 2.157 -0.670
H 2.212 2.991 4.578
C 2.054 2.552 1.348
H 1.029 -0.557 -1.300
C -0.790 -1.648 -1.772
H -0.861 0.264 2.388
C -0.641 0.461 -0.287
N -0.497 0.896 -1.676
H 0.967 -2.876 -1.972
C 0.754 1.490 3.064
H 3.115 3.719 3.391
C -0.823 -3.938 -2.493
C -0.041 0.904 2.089
N -2.149 -3.959 -2.644
H 2.871 3.200 1.055
C -0.109 -2.825 -2.068
C 1.258 1.962 0.378
H -0.305 -4.859 -2.727
C -0.049 -0.454 -1.310
H -2.779 -0.789 -1.718
C -2.798 -2.826 -2.360
C 1.812 2.325 2.704

CC(=O)[C@@H]1CC[C@H](B(O)O)CC1, C8H15BO3:

Rotational constants (GHz): 1.753, 0.517, 0.490

27
CC(=O)[C@@H]1CC[C@H](B(O)O)CC1
H 2.334 0.231 -1.201
C -1.104 -0.504 0.517
C 0.169 -0.889 1.262
C 0.228 -0.065 -1.562
C 1.406 -0.165 0.703
H -1.955 -1.042 0.936
B -2.337 -0.493 -1.729
H 2.802 1.546 2.660
H -0.807 -1.884 -1.079
H 1.781 -1.424 -0.977
H 0.055 1.013 -1.516
C -0.981 -0.803 -0.984
H -1.303 0.564 0.658
O 1.161 2.189 0.301
H 1.407 2.633 2.769
O -3.457 -1.167 -1.340
O -2.469 0.420 -2.737
C 1.720 1.620 2.535
C 1.518 -0.376 -0.807
H 0.331 -1.964 1.151
H -4.226 -0.897 -1.846
H 0.061 -0.696 2.330
H 0.367 -0.331 -2.614
H -1.645 0.864 -2.942
H 1.265 0.913 3.225
H 2.288 -0.595 1.191
C 1.391 1.302 1.096

CC(=O)[C@@H]1CC[C@@H](B(O)O)CC1, C8H15BO3:

Rotational constants (GHz): 2.378, 0.417, 0.385

27
CC(=O)[C@@H]1CC[C@@H](B(O)O)CC1
C 1.038 0.190 -0.808
H 0.976 -1.172 1.578
H -1.262 -0.415 2.316
H -0.251 -1.483 -1.188
C -0.066 1.209 -0.489
H 1.910 0.426 -0.192
H -0.694 3.333 -2.434
H -1.307 1.787 1.175
H 1.347 0.276 -1.852
H 0.602 2.253 -2.922
C 0.343 3.057 -2.234
C 0.575 -1.231 -0.513
H 0.329 1.335 1.607
H 0.981 3.919 -2.400
O 0.554 -3.876 0.917
B -0.314 -2.878 1.245
C -0.511 1.071 0.961
O 0.932 3.308 0.058
O -1.502 -3.240 1.818
H 1.377 -1.939 -0.722
H -2.062 -2.489 2.016
H -0.913 1.004 -1.155
C -0.972 -0.351 1.263
H -1.870 -0.566 0.670
C 0.448 2.601 -0.799
H 0.205 -4.741 1.145
C 0.107 -1.387 0.941

C(=N/[C@H]1CCCCS1)/c1ccc2c(c1)SCO2, C13H15NOS2:

Rotational constants (GHz): 0.888, 0.191, 0.169

32
C(=N/[C@H]1CCCCS1)/c1ccc2c(c1)SCO2
C 1.261 0.849 -0.928
C 2.358 -0.546 -3.119
C -2.453 -0.405 3.569
C 1.446 -0.540 -0.861
H -0.968 0.047 -0.142
H 2.178 -2.279 -1.875
C 2.146 0.818 -3.174
O 2.501 1.580 -4.246
C 2.014 -1.212 -1.946
C -0.977 -0.351 0.876
S 1.600 3.241 -2.413
N 0.113 -1.277 1.129
C 1.616 1.515 -2.087
C -2.483 -1.547 2.559
H 2.786 -1.065 -3.963
S -0.825 1.120 1.931
C 1.115 -1.338 0.342
H -1.121 1.166 4.254
H -0.300 -0.322 3.769
H 1.840 -2.118 0.572
H -3.109 -0.394 0.845
H -3.433 -2.078 2.637
C 1.833 2.833 -4.176
H -2.342 -1.930 0.446
H -3.265 0.296 3.364
H -2.608 -0.802 4.574
H 0.861 2.750 -4.663
H -1.694 -2.261 2.799
C -1.130 0.345 3.538
H 2.450 3.582 -4.660
C -2.300 -1.073 1.122
H 0.889 1.394 -0.072

CN(/C=C/CCO)CC(F)F, C7H13F2NO:

Rotational constants (GHz): 1.831, 0.481, 0.424

24
CN(/C=C/CCO)CC(F)F
H -0.713 -1.363 -2.290
O -0.495 -1.200 -3.213
C -0.565 0.356 -0.190
C 0.764 -0.553 -3.225
H 1.521 0.841 1.783
H 0.034 1.332 -2.529
C 0.038 -0.774 1.872
C 0.601 0.168 -0.833
H -2.819 0.776 1.010
H 1.565 -1.263 -2.990
H -0.463 -1.301 2.684
H -1.728 1.508 2.202
N -0.941 -0.110 1.055
H 1.775 1.119 -2.351
H 0.916 -0.202 -4.245
H 0.578 -1.507 1.272
C 0.810 0.617 -2.248
H -2.434 -0.084 2.501
C -2.030 0.570 1.731
H -1.349 0.915 -0.689
C 1.051 0.164 2.493
F 2.020 -0.562 3.108
H 1.416 -0.371 -0.363
F 0.449 0.923 3.452

FC(F)(F)[C@H]1CCC[C@@H](Cc2ccccc2)N1, C13H16F3N:

Rotational constants (GHz): 0.703, 0.293, 0.233

33
FC(F)(F)[C@H]1CCC[C@@H](Cc2ccccc2)N1
H -0.718 2.212 -0.785
C 0.316 0.390 0.951
C -1.845 2.330 1.043
F -3.074 2.567 -1.585
H -2.643 1.765 1.526
H 0.120 -1.607 1.685
F -2.259 0.677 -2.230
H 0.220 -3.890 -2.429
H 1.738 -0.921 1.858
C 0.489 -2.602 -0.734
C 1.309 -1.672 -0.096
C -1.430 1.589 -0.220
C 0.883 -1.008 1.185
H -0.450 -2.884 -0.275
C -0.654 2.451 1.987
H -0.764 0.454 2.791
H -0.652 -0.217 -0.729
C 2.072 -2.811 -2.541
C 2.519 -1.323 -0.700
H -2.234 3.314 0.780
C -2.610 1.389 -1.147
H 3.167 -0.605 -0.213
F -3.627 0.752 -0.570
H -0.964 2.925 2.918
N -0.880 0.289 0.119
H 3.841 -1.606 -2.363
C -0.045 1.081 2.256
C 0.867 -3.169 -1.948
C 2.899 -1.886 -1.912
H 1.090 0.995 0.448
H 0.102 3.100 1.536
H 0.847 1.173 2.878
H 2.366 -3.251 -3.483